Isomers of C11H21N, calculated (gas phase, 298.15 K, from a machine-learned potential, ±2 kJ/mol)

isomer: enthalpy above the lowest of these (kJ/mol)
CN(C)C1C[C@@H]2CCCC[C@H]2C1: 0
C1CCC[C@@H]2NCCC[C@H]2CC1: 5
C=C(C)[C@H]1CC[C@H](N(C)C)CC1: 58
CC(C)[C@@H]1CCC=C[C@H]1N(C)C: 61